Relaxed molecules: computed positions (Å); atoms in no particular order

atom x y z
H1 -0.322 3.529 1.136
O2 1.662 -2.296 -0.195
N3 -1.117 -0.741 -1.688
H4 -0.484 2.905 -0.481
O5 0.862 -0.247 0.292
C6 -1.094 0.595 -1.238
H7 2.291 -1.878 1.738
H8 3.303 -2.982 0.759
C9 -1.402 1.835 0.991
C10 2.716 -2.072 0.757
H11 3.316 -1.221 0.449
N12 -0.779 2.921 0.481
H13 -0.308 -2.608 -1.712
C14 -0.265 -1.599 -1.319
C15 0.811 -1.283 -0.318
C16 -1.964 0.852 -0.031
H17 -2.182 -0.071 0.496
O18 -0.543 1.450 -1.889
H19 -2.907 1.260 -0.401
O20 -1.592 1.653 2.177

SMILES: COC(=O)/C=N\C(=O)CC(N)=O

---

atom x y z
C1 -2.465 0.426 -0.020
H2 -3.402 0.236 -0.519
C3 2.292 0.315 -1.336
C4 2.732 -0.860 -0.883
H5 -2.325 -0.102 0.911
H6 2.928 0.981 -1.900
H7 0.028 -3.152 2.345
H8 -2.396 2.549 -0.696
C9 -1.865 1.801 -0.128
O10 1.057 0.861 -1.204
H11 0.137 -0.949 -0.859
S12 -0.428 -2.464 1.295
C13 0.083 0.086 -0.499
H14 2.134 -1.545 -0.303
H15 0.428 -0.805 2.860
C16 0.370 0.121 0.970
H17 0.741 1.059 1.364
C18 0.206 -0.905 1.807
H19 3.751 -1.135 -1.105
H20 -1.422 0.647 -1.951
H21 -1.333 2.175 0.734
C22 -1.258 0.657 -0.883

SMILES: C=CO[C@@H](/C=C\S)C1CC1

---

atom x y z
H1 0.332 0.442 0.471
C2 0.105 -0.730 2.772
H3 -3.124 -0.053 -1.730
H4 1.555 0.449 -1.515
H5 -1.734 3.671 -0.798
H6 5.158 -1.828 -0.693
H7 -3.495 1.663 -1.864
C8 -0.697 0.169 0.211
C9 2.168 -0.377 -1.186
S10 2.901 -2.710 -0.449
C11 4.119 -1.562 -0.791
C12 -3.000 0.915 -1.246
H13 0.038 -3.043 -0.931
C14 1.639 -1.587 -0.806
C15 -0.767 -1.251 -0.249
H16 -3.465 0.895 -0.262
C17 3.587 -0.364 -1.175
C18 -1.055 -0.116 2.537
C19 0.249 -2.010 -0.681
H20 -1.764 0.087 3.327
H21 -0.320 3.191 0.139
H22 -1.755 -1.694 -0.192
C23 -1.321 2.885 -0.165
H24 4.186 0.492 -1.447
H25 0.326 -1.016 3.788
H26 -1.944 2.764 0.719
P27 -1.216 1.337 -1.144
H28 0.828 -0.968 2.007
O29 -1.536 0.349 1.354

SMILES: C=CO[C@@H](/C=C\c1cccs1)P(C)C